## Geometry, calculated (isolated molecules, Å, at the energy minimum)

14
C5H7NS
N 1.47 -1.23 3.33
H -0.99 1.33 0.78
H -1.14 1.47 -1.72
C -0.65 0.62 -2.20
S -0.85 -0.89 -1.24
C 0.02 0.91 0.73
H 0.60 1.52 0.04
C -0.04 -0.51 0.26
H 0.41 -2.55 0.59
H 0.47 0.97 1.71
H 0.40 0.84 -2.38
C 0.44 -1.55 0.98
C 1.00 -1.37 2.28
H -1.14 0.43 -3.15

Structure: CS/C(C)=C/C#N

14
C5H7NS
S 0.92 -1.18 -0.30
H -2.59 -0.99 0.62
H 2.94 -0.37 -1.10
C -1.69 -1.43 0.21
C 0.08 1.96 0.51
C -0.85 0.87 0.44
H -1.40 -2.28 0.84
C 2.09 0.14 -0.67
N 0.77 2.88 0.60
H 2.39 0.68 0.22
H 1.68 0.83 -1.41
H -1.87 1.13 0.68
C -0.58 -0.42 0.15
H -1.90 -1.82 -0.78

Structure: CS/C(C)=C\C#N